Enthalpies of isomers, computed (gas phase, 298.15 K):

**C13H19NOS (±0.7 kcal/mol)**

isomer,ΔH relative to the lowest isomer listed (kcal/mol)
CSc1cccc(C(=O)NCC(C)(C)C)c1,0.0
CSc1cccc(NC(=O)CC(C)(C)C)c1,0.1
CS[C@@H](NC(=O)c1ccccc1)C(C)(C)C,0.3
CSCC(=O)Nc1cccc(C(C)(C)C)c1,0.6
CSCNC(=O)c1cccc(C(C)(C)C)c1,2.0
CC(C)(C)CC(=O)SCc1ccc(N)cc1,2.1
CC(C)(C)COC(=S)Cc1ccc(N)cc1,14.5
C#CN1CCCC[C@@]23CC[C@@H]2CS[C@@H](O)[C@H]13,83.6

**C4H8N2O6S (±0.6 kcal/mol)**

isomer,ΔH relative to the lowest isomer listed (kcal/mol)
CS(=O)(=O)COC(=O)NC[N+](=O)[O-],0.0
CC(=O)OCS(=O)(=O)NC[N+](=O)[O-],4.3
COC(=O)CS(=O)(=O)NC[N+](=O)[O-],6.3
CC(=O)OCNS(=O)(=O)C[N+](=O)[O-],6.5
CS(=O)(=O)[C@@H](N)C(=O)OC[N+](=O)[O-],9.7
CS(=O)(=O)COC(=O)[C@@H](N)[N+](=O)[O-],12.0

**C9H14O2S (±0.2 kcal/mol)**

isomer,ΔH relative to the lowest isomer listed (kcal/mol)
CS[C@@H]1CCC(=O)[C@@H](C(C)=O)C1,0.0
CS[C@@H]1CCC(=O)[C@H](C(C)=O)C1,0.7

**C14H20Si (±0.7 kcal/mol)**

isomer,ΔH relative to the lowest isomer listed (kcal/mol)
C[Si](C)(C)[C@@H]1CCC=C1c1ccccc1,0.0
C[Si](C)(C)C1=CCC[C@@H]1c1ccccc1,0.7
C=C(C)/C=C/c1cccc([Si](C)(C)C)c1,10.0
C=C(/C=C/[Si](C)(C)C)c1ccc(C)cc1,11.9
C=C(C)c1cccc(/C=C/[Si](C)(C)C)c1,12.2
C[Si](C)(C)[C@@H]1C[C@H]1/C=C/c1ccccc1,21.0
C[Si](C)(C)/C=C/c1cccc(C2CC2)c1,21.7
Cc1ccc([C@@H]2C=C([Si](C)(C)C)C2)cc1,23.4
C[Si](C)(C)[C@@H]1[C@@H]2[C@@H](Cc3ccccc3)[C@@H]21,45.7
C=C[C@@H]([SiH3])C[C@H](C=C)c1ccc(C)cc1,49.2
C=C[C@@H](Cc1ccccc1)C[C@@H]([SiH3])C=C,51.8